Calculated electron affinities of radicals (gas phase, 298.15 K, ±0.4 kcal/mol)

radical: anion, electron affinity (kcal/mol)
- [CH2]C(=O)c1nc(O)co1: [CH2-]C(=O)c1nc(O)co1, 52.8
- CC(=O)c1nc([O])co1: CC(=O)c1nc([O-])co1, 59.6
- [NH]CC1CC(=O)N1: [NH-]CC1CC(=O)N1, 31.1
- NCC1[CH]C(=O)N1: NCC1[CH-]C(=O)N1, 44.8
- NCC1CC(=O)[N]1: NCC1CC(=O)[N-]1, 67.3